Conformers of NC[C@H](CCO)[N+](=O)[O-], calculated (isolated molecules, atoms numbered as in the SMILES, hydrogens last, from a machine-learned potential, ±0.4 kJ/mol)

conformer	shape	ΔE (kJ/mol)
1	H10-N1-C2-C3 -70°; N1-C2-C3-C4 -81°; C2-C3-C4-C5 73°; C3-C4-C5-O6 -74°; C4-C5-O6-H19 66°; hydrogen bond O6-H···N1 1.89 Å	0.0
2	H10-N1-C2-C3 -81°; N1-C2-C3-C4 175°; C2-C3-C4-C5 171°; C3-C4-C5-O6 -64°; C4-C5-O6-H19 163°	2.3
3	H10-N1-C2-C3 -63°; N1-C2-C3-C4 54°; C2-C3-C4-C5 174°; C3-C4-C5-O6 -61°; C4-C5-O6-H19 172°	3.7
4	H10-N1-C2-C3 -68°; N1-C2-C3-C4 48°; C2-C3-C4-C5 66°; C3-C4-C5-O6 -74°; C4-C5-O6-H19 -178°	6.4
5	H10-N1-C2-C3 -58°; N1-C2-C3-C4 -67°; C2-C3-C4-C5 178°; C3-C4-C5-O6 -62°; C4-C5-O6-H19 170°	7.0